Computed positions (Å), relaxed molecules. Atoms in the order of the SMILES, hydrogens last

CC#C[C@@H]1C[C@@H]1/C=C\[SiH3]

atom  x (Å)   y (Å)   z (Å)
C1    -1.584  2.276   1.606
C2    -1.386  1.234   0.605
C3    -1.211  0.373   -0.224
C4    -0.961  -0.644  -1.208
C5    -1.252  -2.091  -0.888
C6    0.171   -1.637  -1.001
C7    1.030   -1.597  0.213
C8    1.823   -0.582  0.578
Si9   2.075   1.035   -0.304
H10   -0.854  3.074   1.478
H11   -1.469  1.871   2.609
H12   -2.580  2.708   1.526
H13   -1.124  -0.337  -2.231
H14   -1.669  -2.705  -1.672
H15   -1.624  -2.290  0.106
H16   0.681   -1.920  -1.913
H17   1.000   -2.490  0.834
H18   2.397   -0.726  1.490
H19   1.350   1.099   -1.585
H20   3.521   1.189   -0.577
H21   1.672   2.163   0.560

Bonds of each atom but hydrogen, with their lengths:
C1: C2 1.458, H10 1.089, H11 1.088, H12 1.089
C2: C1 1.458, C3 1.208
C3: C2 1.208, C4 1.437
C4: C3 1.437, C5 1.510, C6 1.520, H13 1.080
C5: C4 1.510, C6 1.498, H14 1.080, H15 1.080
C6: C4 1.520, C5 1.498, C7 1.488, H16 1.083
C7: C6 1.488, C8 1.339, H17 1.088
C8: C7 1.339, Si9 1.859, H18 1.087
Si9: C8 1.859, H19 1.473, H20 1.480, H21 1.477

CSCC(=O)/C=C/c1ccc(F)cc1

atom  x (Å)   y (Å)   z (Å)
C1    3.677   0.904   -2.152
S2    2.135   1.552   -2.823
C3    1.653   2.633   -1.455
C4    1.430   1.801   -0.214
O5    2.228   1.833   0.704
C6    0.238   0.924   -0.214
C7    -0.041  0.166   0.857
C8    -1.171  -0.744  1.020
C9    -1.313  -1.428  2.231
C10   -2.363  -2.313  2.445
C11   -3.274  -2.504  1.425
F12   -4.293  -3.356  1.614
C13   -3.172  -1.847  0.208
C14   -2.119  -0.969  0.012
H15   3.505   0.343   -1.236
H16   4.086   0.241   -2.910
H17   4.379   1.711   -1.962
H18   2.423   3.376   -1.264
H19   0.732   3.119   -1.774
H20   -0.382  0.928   -1.100
H21   0.648   0.233   1.692
H22   -0.588  -1.264  3.016
H23   -2.479  -2.844  3.377
H24   -3.907  -2.031  -0.561
H25   -2.032  -0.459  -0.936

Bonds of each atom but hydrogen, with their lengths:
C1: S2 1.802, H15 1.088, H16 1.087, H17 1.086
S2: C1 1.802, C3 1.809
C3: S2 1.809, C4 1.511, H18 1.087, H19 1.089
C4: C3 1.511, O5 1.217, C6 1.480
O5: C4 1.217
C6: C4 1.480, C7 1.341, H20 1.081
C7: C6 1.341, C8 1.460, H21 1.085
C8: C7 1.460, C9 1.398, C14 1.402
C9: C8 1.398, C10 1.390, H22 1.081
C10: C9 1.390, C11 1.381, H23 1.079
C11: C10 1.381, F12 1.342, C13 1.387
F12: C11 1.342
C13: C11 1.387, C14 1.385, H24 1.080
C14: C8 1.402, C13 1.385, H25 1.080